**Conformers of CO[C@H](O)/C=C\c1ccc(F)cc1 (computed, gas phase, atoms numbered as in the SMILES, hydrogens last, ±0.004 eV)**

conformer: shape | energy above the lowest (eV)
- 1: C1-O2-C3-O4 -67°; O2-C3-O4-H18 -71°; O2-C3-C5-C6 -149°; C5-C6-C7-C8 -33° | 0.000
- 2: C1-O2-C3-O4 69°; O2-C3-O4-H18 59°; O2-C3-C5-C6 -86°; C5-C6-C7-C8 -150° | 0.037
- 3: C1-O2-C3-O4 -164°; O2-C3-O4-H18 45°; O2-C3-C5-C6 -140°; C5-C6-C7-C8 -38° | 0.095
- 4: C1-O2-C3-O4 -66°; O2-C3-O4-H18 90°; O2-C3-C5-C6 -96°; C5-C6-C7-C8 -143° | 0.101